Effects of one substituent (computed, gas phase, 298.15 K, ±0.02 eV):

**Bond dissociation enthalpy**

substituent: molecule; product; bond dissociation enthalpy (eV)
- dihydroxyboryl: C[Si](C)(C)c1cc(B(O)O)[nH]n1; C[Si](C)(C)c1[c]c(B(O)O)[nH]n1 + [H]; 5.139
- cyclobutyl: C[Si](C)(C)c1cc(C2CCC2)[nH]n1; C[Si](C)(C)c1[c]c(C2CCC2)[nH]n1 + [H]; 5.173
- cyclopropyl: C[Si](C)(C)c1cc(C2CC2)[nH]n1; C[Si](C)(C)c1[c]c(C2CC2)[nH]n1 + [H]; 5.176
- 4-chlorophenyl: C[Si](C)(C)c1cc(-c2ccc(Cl)cc2)[nH]n1; C[Si](C)(C)c1[c]c(-c2ccc(Cl)cc2)[nH]n1 + [H]; 5.183
- 4-aminophenyl: C[Si](C)(C)c1cc(-c2ccc(N)cc2)[nH]n1; C[Si](C)(C)c1[c]c(-c2ccc(N)cc2)[nH]n1 + [H]; 5.184
- H: C[Si](C)(C)c1cc[nH]n1; C[Si](C)(C)c1[c]c[nH]n1 + [H]; 5.192
- methylsulfinyl: CS(=O)c1cc([Si](C)(C)C)n[nH]1; CS(=O)c1[c]c([Si](C)(C)C)n[nH]1 + [H]; 5.199

**Deprotonation enthalpy**

substituent: molecule; product; deprotonation enthalpy (eV)
- methylsulfonyl: Cc1ccc(C(=O)CS(C)(=O)=O)cc1; Cc1ccc(C(=O)[CH-]S(C)(=O)=O)cc1; 14.613
- 4-pyridyl: Cc1ccc(C(=O)Cc2ccncc2)cc1; Cc1ccc(C(=O)[CH-]c2ccncc2)cc1; 14.683
- methylsulfinyl: Cc1ccc(C(=O)CS(C)=O)cc1; Cc1ccc(C(=O)[CH-]S(C)=O)cc1; 14.899
- 4-fluorophenyl: Cc1ccc(C(=O)Cc2ccc(F)cc2)cc1; Cc1ccc(C(=O)[CH-]c2ccc(F)cc2)cc1; 14.919
- chloro: Cc1ccc(C(=O)CCl)cc1; Cc1ccc(C(=O)[CH-]Cl)cc1; 15.288
- acetoxy: CC(=O)OCC(=O)c1ccc(C)cc1; CC(=O)O[CH-]C(=O)c1ccc(C)cc1; 15.333
- cyclobutyl: Cc1ccc(C(=O)CC2CCC2)cc1; Cc1ccc(C(=O)[CH-]C2CCC2)cc1; 15.581
- H: CC(=O)c1ccc(C)cc1; [CH2-]C(=O)c1ccc(C)cc1; 15.784

**Hydrolysis of the C(=O)-N bond with O**

substituent: molecule; product; reaction enthalpy (eV)
- phenoxy: O=C(O)N(F)Oc1ccccc1; FNOc1ccccc1 + O=C(O)O; -0.358
- bromo: O=C(O)N(F)Br; FNBr + O=C(O)O; -0.345
- 2-furyl: O=C(O)N(F)c1ccco1; FNc1ccco1 + O=C(O)O; -0.189
- H: O=C(O)NF; NF + O=C(O)O; -0.089
- isopropyl: CC(C)N(F)C(=O)O; CC(C)NF + O=C(O)O; -0.035
- silyl: O=C(O)N(F)[SiH3]; FN[SiH3] + O=C(O)O; 0.127